Calculated positions (pm), relaxed molecules. Atoms in the order of the SMILES, hydrogens last

# COCC(C)(O)O

atom x y z
C1 107.5 228.7 55.5
O2 94.9 103.5 -8.1
C3 -20.4 33.3 34.3
C4 -20.9 -98.1 -42.2
C5 -139.0 -184.8 -6.7
O6 95.5 -170.5 -10.2
O7 -28.7 -71.0 -180.2
H8 21.5 292.5 33.4
H9 115.7 216.7 163.9
H10 197.8 275.5 17.6
H11 -110.8 90.5 11.0
H12 -16.1 14.0 141.9
H13 -231.9 -133.5 -30.5
H14 -133.1 -276.3 -65.0
H15 -136.5 -209.8 99.1
H16 169.2 -108.9 -14.9
H17 35.4 -1.8 -199.0

Angles: C1–O2–C3 112°, O2–C3–C4 106°, C3–C4–C5 112°, C3–C4–O6 109°, C3–C4–O7 109°, C5–C4–O6 107°, C5–C4–O7 107°, O6–C4–O7 112°

# C#CC/N=C(\CCCl)OC

atom x y z
C1 -159.2 -126.4 -289.9
C2 -69.6 -58.4 -246.8
C3 38.9 23.5 -191.9
N4 -1.0 97.0 -72.1
C5 -13.8 32.9 36.4
C6 3.1 -113.9 64.1
C7 117.2 -140.7 160.4
Cl8 273.5 -90.6 89.5
O9 -47.3 97.1 150.0
C10 -61.5 238.7 139.1
H11 -238.3 -185.7 -328.6
H12 126.0 -39.8 -173.0
H13 68.6 96.7 -266.7
H14 -89.1 -150.0 110.1
H15 17.8 -169.1 -28.2
H16 125.5 -246.6 182.5
H17 105.2 -84.7 252.5
H18 -87.8 272.7 238.7
H19 31.7 283.6 105.9
H20 -139.7 263.5 67.7

Double bond: N4=C5
Triple bond: C1#C2

Angles: C1–C2–C3 179°, C2–C3–N4 113°, C3–N4–C5 118°, N4–C5–C6 130°, N4–C5–O9 120°, C6–C5–O9 110°, C5–C6–C7 112°, C6–C7–Cl8 111°, C5–O9–C10 116°

N4=C5 E: C3 and O9 on opposite sides

# CC#C[C@@H](Cl)CN

atom x y z
C1 -295.2 -21.6 12.2
C2 -151.1 -43.3 18.2
C3 -32.3 -63.8 23.5
C4 111.7 -82.2 30.4
Cl5 168.4 -178.1 -111.7
C6 187.2 51.2 34.5
N7 163.7 140.9 -76.4
H8 -337.2 -15.5 112.3
H9 -318.3 70.8 -40.3
H10 -343.7 -103.7 -40.3
H11 138.2 -142.3 117.2
H12 158.0 101.2 127.0
H13 293.8 29.3 40.5
H14 191.7 96.4 -162.9
H15 64.7 160.6 -84.4

Triple bond: C2#C3

Angles: C1–C2–C3 179°, C2–C3–C4 177°, C3–C4–Cl5 110°, C3–C4–C6 112°, Cl5–C4–C6 109°, C4–C6–N7 116°

C4 [C@@H]: H11, Cl5, C6 clockwise seen from C3

# CS(=O)(=O)C(=O)CCC(=O)C(=O)O

atom x y z
C1 -289.4 52.9 -195.7
S2 -148.0 -50.7 -208.7
O3 -83.8 -28.4 -335.0
O4 -182.4 -183.7 -167.6
C5 -35.6 17.2 -81.2
O6 -67.5 115.3 -19.8
C7 92.8 -59.4 -66.9
C8 180.2 -0.5 41.8
C9 120.0 -17.7 177.9
O10 23.2 -86.2 202.2
C11 188.3 55.7 294.1
O12 286.1 123.2 279.2
O13 127.9 35.4 410.9
H14 -331.2 43.7 -95.9
H15 -358.8 14.8 -270.3
H16 -261.2 155.3 -217.8
H17 66.4 -163.3 -46.6
H18 142.9 -57.9 -163.8
H19 278.3 -48.5 43.4
H20 199.4 105.6 26.4
H21 52.5 -23.1 393.3

Double bonds: S2=O3, S2=O4, C5=O6, C9=O10, C11=O12

Angles: C1–S2–O3 109°, C1–S2–O4 109°, C1–S2–C5 103°, O3–S2–O4 120°, O3–S2–C5 106°, O4–S2–C5 107°, S2–C5–O6 120°, S2–C5–C7 114°, O6–C5–C7 127°, C5–C7–C8 111°, C7–C8–C9 112°, C8–C9–O10 125°, C8–C9–C11 117°, O10–C9–C11 118°, C9–C11–O12 123°, C9–C11–O13 113°, O12–C11–O13 124°

# CCC[C@@H](F)[C@H]1CO1

atom x y z
C1 13.8 -243.8 -161.2
C2 -44.8 -105.6 -136.7
C3 -1.6 -48.5 -2.4
C4 -59.7 88.4 25.1
F5 -198.8 78.8 25.0
C6 -17.1 143.2 157.5
C7 103.2 225.3 167.9
O8 -26.6 284.4 173.9
H9 -17.7 -283.8 -257.4
H10 122.8 -240.8 -160.4
H11 -18.0 -313.7 -84.0
H12 -153.6 -110.2 -140.0
H13 -13.9 -37.5 -216.2
H14 -31.5 -115.9 78.4
H15 107.4 -40.5 1.3
H16 -33.1 159.6 -53.3
H17 -49.2 85.8 243.8
H18 158.9 226.6 260.7
H19 159.5 248.3 78.2

Angles: C1–C2–C3 112°, C2–C3–C4 113°, C3–C4–F5 109°, C3–C4–C6 113°, F5–C4–C6 108°, C4–C6–C7 120°, C4–C6–O8 117°, C7–C6–O8 59°, C6–C7–O8 59°, C6–O8–C7 62°

C4 [C@@H]: H16, F5, C6 clockwise seen from C3

# C#C/N=C/C=C/C(F)F

atom x y z
C1 -92.9 -59.7 -418.0
C2 -61.5 -12.4 -311.4
N3 -25.5 50.0 -198.1
C4 -20.7 -18.2 -89.2
C5 17.8 46.4 34.7
C6 23.7 -20.2 150.4
C7 62.9 45.9 277.6
F8 171.8 -16.1 330.3
F9 -37.0 33.2 369.0
H10 -120.8 -102.4 -511.1
H11 -45.0 -124.4 -86.5
H12 41.5 151.9 28.9
H13 0.0 -125.7 157.0
H14 85.7 151.7 266.3

Double bonds: N3=C4, C5=C6
Triple bond: C1#C2

Angles: C1–C2–N3 175°, C2–N3–C4 119°, N3–C4–C5 120°, C4–C5–C6 122°, C5–C6–C7 122°, C6–C7–F8 110°, C6–C7–F9 110°, F8–C7–F9 107°

N3=C4 E: C2 and C5 on opposite sides
C5=C6 E: C4 and C7 on opposite sides

# O=C(CF)CCF

atom x y z
O1 42.3 121.5 122.6
C2 38.0 68.4 13.8
C3 109.7 134.5 -102.3
F4 94.5 62.6 -219.1
C5 -34.7 -60.3 -12.5
C6 -99.4 -114.0 112.8
F7 -161.5 -234.4 82.6
H8 215.9 141.6 -78.8
H9 69.3 234.5 -116.8
H10 -108.9 -43.3 -90.7
H11 35.7 -132.8 -53.9
H12 -26.0 -132.5 190.8
H13 -175.0 -45.9 151.3

Double bond: O1=C2

Angles: O1–C2–C3 119°, O1–C2–C5 123°, C3–C2–C5 118°, C2–C3–F4 112°, C2–C5–C6 112°, C5–C6–F7 109°

# C[S@@](=O)[C@@H]1C(=O)N[C@H]1C=O

atom x y z
C1 136.3 186.3 9.3
S2 121.6 67.3 142.6
O3 14.5 116.4 232.5
C4 43.8 -66.8 47.7
C5 81.3 -84.8 -100.7
O6 179.7 -119.0 -159.9
N7 -43.7 -43.9 -140.6
C8 -98.0 -34.4 -5.5
C9 -201.3 -138.0 29.3
O10 -244.2 -217.2 -50.8
H11 39.3 203.3 -36.8
H12 208.8 150.1 -63.4
H13 172.0 277.8 55.9
H14 52.0 -157.1 108.0
H15 -92.5 -68.1 -225.4
H16 -133.9 64.6 23.7
H17 -235.6 -136.6 134.1

Double bonds: S2=O3, C5=O6, C9=O10

Angles: C1–S2–O3 107°, C1–S2–C4 98°, O3–S2–C4 105°, S2–C4–C5 119°, S2–C4–C8 115°, C5–C4–C8 85°, C4–C5–O6 135°, C4–C5–N7 91°, O6–C5–N7 134°, C5–N7–C8 95°, C4–C8–N7 88°, C4–C8–C9 114°, N7–C8–C9 115°, C8–C9–O10 123°